Proton affinities of COCCN(C=O)CO, calculated (isolated molecules, 298.15 K, machine-learned potential, ±2 kJ/mol)

ion formed: atom, proton affinity (kJ/mol)
COCCN(C=[OH+])CO: O, 903